Reaction thermochemistry (computed, isolated molecules, 298.15 K, machine-learned potential, ±3 kJ/mol)

{"reaction": "NCc1nc(C2CC2)co1 + [H][H] -> CCCc1coc(CN)n1", "type": "opening of the three-membered ring with hydrogen", "reaction_enthalpy_kj_per_mol": -148}
{"reaction": "NCc1nc(C2CC2)co1 + ClCl -> NC(Cl)c1nc(C2CC2)co1 + Cl", "type": "chlorination of a saturated carbon", "reaction_enthalpy_kj_per_mol": -127}
{"reaction": "NCc1nc(C2CC2)co1 + ClCl -> NCc1nc(C2(Cl)CC2)co1 + Cl", "type": "chlorination of a saturated carbon", "reaction_enthalpy_kj_per_mol": -121}
{"reaction": "NCc1nc(C2CC2)co1 + O[N+](=O)[O-] -> NCc1nc(C2CC2)c([N+](=O)[O-])o1 + O", "type": "nitration of the aromatic ring with nitric acid", "reaction_enthalpy_kj_per_mol": -106}
{"reaction": "C=Cc1csc(SC)n1 + O -> CSc1nc(C(C)O)cs1", "type": "addition of water to the C=C bond", "reaction_enthalpy_kj_per_mol": -39}
{"reaction": "C=Cc1csc(SC)n1 + Cl -> CSc1nc(CCCl)cs1", "type": "addition of hydrogen chloride to the C=C bond", "reaction_enthalpy_kj_per_mol": -52}
{"reaction": "C=Cc1csc(SC)n1 + Br -> CSc1nc(CCBr)cs1", "type": "addition of hydrogen bromide to the C=C bond", "reaction_enthalpy_kj_per_mol": -61}
{"reaction": "C=Cc1csc(SC)n1 + C -> C=C + CSc1nc(C)cs1", "type": "exchange of groups with methane", "reaction_enthalpy_kj_per_mol": 30}
{"reaction": "CC(=O)OC1CC(=O)N(C)C1 + ClCl -> CN1CC(OC(=O)CCl)CC1=O + Cl", "type": "chlorination of a saturated carbon", "reaction_enthalpy_kj_per_mol": -94}
{"reaction": "CC(=O)OC1CC(=O)N(C)C1 + C -> CC + CN1CC(OC=O)CC1=O", "type": "exchange of groups with methane", "reaction_enthalpy_kj_per_mol": 43}
{"reaction": "CC(=O)OC1CC(=O)N(C)C1 + O -> CC(=O)O + CN1CC(O)CC1=O", "type": "hydrolysis of the C(=O)-O bond", "reaction_enthalpy_kj_per_mol": 17}
{"reaction": "CC(=O)OC1CC(=O)N(C)C1 + ClCl -> CC(=O)OC1CC(=O)N(C)C1Cl + Cl", "type": "chlorination of a saturated carbon", "reaction_enthalpy_kj_per_mol": -136}
{"reaction": "C=Cc1cc(C(C)C)on1 + O -> CC(C)c1cc(C(C)O)no1", "type": "addition of water to the C=C bond", "reaction_enthalpy_kj_per_mol": -40}
{"reaction": "C=Cc1cc(C(C)C)on1 + O[N+](=O)[O-] -> C=Cc1noc(C(C)C)c1[N+](=O)[O-] + O", "type": "nitration of the aromatic ring with nitric acid", "reaction_enthalpy_kj_per_mol": -101}
{"reaction": "C=Cc1cc(C(C)C)on1 + Cl -> CC(C)c1cc(C(C)Cl)no1", "type": "addition of hydrogen chloride to the C=C bond", "reaction_enthalpy_kj_per_mol": -57}
{"reaction": "C=Cc1cc(C(C)C)on1 + BrBr -> CC(C)c1cc(C(Br)CBr)no1", "type": "addition of bromine to the C=C bond", "reaction_enthalpy_kj_per_mol": -105}
{"reaction": "C=CCNc1cccc(C(=O)O)c1 + C -> C=CC + CNc1cccc(C(=O)O)c1", "type": "exchange of groups with methane", "reaction_enthalpy_kj_per_mol": 14}
{"reaction": "C=CCNc1cccc(C(=O)O)c1 + ClCl -> C=CC(Cl)Nc1cccc(C(=O)O)c1 + Cl", "type": "chlorination of a saturated carbon", "reaction_enthalpy_kj_per_mol": -137}
{"reaction": "C=CCNc1cccc(C(=O)O)c1 + O -> CC(O)CNc1cccc(C(=O)O)c1", "type": "addition of water to the C=C bond", "reaction_enthalpy_kj_per_mol": -58}
{"reaction": "C=CCNc1cccc(C(=O)O)c1 + Cl -> O=C(O)c1cccc(NCCCCl)c1", "type": "addition of hydrogen chloride to the C=C bond", "reaction_enthalpy_kj_per_mol": -66}
{"reaction": "COc1cc(OCC[Si](C)(C)C)c(Br)cn1 + C -> CC[Si](C)(C)C + COc1cc(OC)c(Br)cn1", "type": "exchange of groups with methane", "reaction_enthalpy_kj_per_mol": 33}
{"reaction": "COc1cc(OCC[Si](C)(C)C)c(Br)cn1 + ClCl -> COc1cc(OCC[Si](C)(C)C)c(Br)c(Cl)n1 + Cl", "type": "chlorination of the aromatic ring", "reaction_enthalpy_kj_per_mol": -120}
{"reaction": "COc1cc(OCC[Si](C)(C)C)c(Br)cn1 + ClCl -> COc1ncc(Br)c(OCC[Si](C)(C)C)c1Cl + Cl", "type": "chlorination of the aromatic ring", "reaction_enthalpy_kj_per_mol": -95}
{"reaction": "COc1cc(OCC[Si](C)(C)C)c(Br)cn1 + ClCl -> COc1cc(OCC[Si](C)(C)CCl)c(Br)cn1 + Cl", "type": "chlorination of a saturated carbon", "reaction_enthalpy_kj_per_mol": -110}
{"reaction": "C=CCC(CS(C)(=O)=O)(OC)OC + ClCl -> C=CCC(CS(C)(=O)=O)(OC)OCCl + Cl", "type": "chlorination of a saturated carbon", "reaction_enthalpy_kj_per_mol": -125}
{"reaction": "C=CCC(CS(C)(=O)=O)(OC)OC + C -> C=CCC + COC(CS(C)(=O)=O)OC", "type": "exchange of groups with methane", "reaction_enthalpy_kj_per_mol": 25}
{"reaction": "C=CCC(CS(C)(=O)=O)(OC)OC + Cl -> COC(CCCCl)(CS(C)(=O)=O)OC", "type": "addition of hydrogen chloride to the C=C bond", "reaction_enthalpy_kj_per_mol": -58}
{"reaction": "C=CCC(CS(C)(=O)=O)(OC)OC + C=CC=C -> COC(CC1CC=CCC1)(CS(C)(=O)=O)OC", "type": "Diels-Alder reaction with 1,3-butadiene", "reaction_enthalpy_kj_per_mol": -150}